# Conformers of CC(=O)/C(=C/c1ccc(C)cc1)C1CC1, computed (gas phase, atoms numbered as in the SMILES, hydrogens last, ±0.4 kJ/mol)

{"conformer": "1", "shape": "C1-C2-C4-C5 -8°; C4-C5-C6-C7 -152°; C2-C4-C13-C14 -137°", "relative_energy_kj_per_mol": 0.0}
{"conformer": "2", "shape": "C1-C2-C4-C5 -9°; C4-C5-C6-C7 29°; C2-C4-C13-C14 -135°", "relative_energy_kj_per_mol": 0.1}
{"conformer": "3", "shape": "C1-C2-C4-C5 -166°; C4-C5-C6-C7 -31°; C2-C4-C13-C14 64°", "relative_energy_kj_per_mol": 1.0}
{"conformer": "4", "shape": "C1-C2-C4-C5 -165°; C4-C5-C6-C7 153°; C2-C4-C13-C14 63°", "relative_energy_kj_per_mol": 1.0}
{"conformer": "5", "shape": "C1-C2-C4-C5 169°; C4-C5-C6-C7 -150°; C2-C4-C13-C14 -65°", "relative_energy_kj_per_mol": 1.1}